Relaxed molecules, computed positions (Å). Atoms in no particular order

atom x y z
H1 -1.05 0.20 1.36
H2 0.50 0.39 -1.44
H3 0.38 0.26 2.36
C4 -1.37 1.35 -1.11
C5 -2.10 0.42 -1.72
H6 2.95 -2.97 0.03
H7 -1.32 -2.30 0.23
C8 0.59 1.32 0.50
C9 0.04 0.16 1.33
O10 -0.42 2.80 2.11
H11 0.63 3.53 0.56
C12 1.94 -2.64 0.15
O13 1.78 -1.40 0.70
H14 -3.17 0.51 -1.80
H15 0.56 -4.16 -0.54
C16 -0.25 -2.22 0.29
H17 1.68 1.27 0.49
C18 0.24 2.65 1.11
C19 0.12 1.29 -0.97
H20 -1.87 2.21 -0.67
C21 0.73 -3.19 -0.12
C22 0.44 -1.16 0.78
H23 -1.63 -0.46 -2.15
H24 0.58 2.14 -1.49

Bonds of each atom but hydrogen, with their lengths:
C4: C5 1.33, C19 1.50, H20 1.09
C5: C4 1.33, H14 1.08, H23 1.09
C8: C9 1.53, H17 1.09, C18 1.50, C19 1.54
C9: H1 1.09, H3 1.09, C8 1.53, C22 1.48
O10: C18 1.21
C12: H6 1.07, O13 1.37, C21 1.36
O13: C12 1.37, C22 1.36
C16: H7 1.07, C21 1.44, C22 1.36
C18: C8 1.50, O10 1.21, H11 1.11
C19: H2 1.08, C4 1.50, C8 1.54, H24 1.10
C21: C12 1.36, H15 1.07, C16 1.44
C22: C9 1.48, O13 1.36, C16 1.36

Double bonds: C4=C5, O10=C18
Aromatic bonds: C12:O13, C12:C21, O13:C22, C16:C21, C16:C22

SMILES: C=CC[C@@H](C=O)Cc1ccco1

Atoms in the order of the SMILES: C5, C4, C19, C8, C18, O10, C9, C22, C16, C21, C12, O13


atom x y z
C1 -0.77 -0.13 3.58
H2 -1.32 -1.03 3.32
H3 -1.30 3.22 -2.15
C4 0.01 1.63 -2.73
O5 0.10 1.80 2.46
H6 -0.97 -0.92 -1.21
C7 0.78 -2.36 -0.27
H8 -1.37 0.49 4.24
O9 1.05 -1.21 -0.92
C10 -1.12 1.82 -0.51
H11 2.31 -3.53 -1.17
C12 2.01 -3.21 -0.17
H13 -2.08 1.37 -0.78
H14 0.61 -0.31 -3.27
C15 0.22 0.34 -2.49
H16 -1.29 2.49 0.33
H17 -0.91 -0.88 1.13
C18 -0.54 2.58 -1.70
N19 -0.60 0.08 1.17
H20 2.83 -2.63 0.25
H21 0.14 -0.41 4.11
C22 -0.38 0.68 2.37
H23 0.82 1.15 0.11
H24 1.80 -4.08 0.44
H25 0.25 2.03 -3.70
C26 -0.17 0.72 -0.06
C27 -0.06 -0.31 -1.17
H28 0.26 3.24 -1.36
O29 -0.30 -2.65 0.16

Bonds of each atom but hydrogen, with their lengths:
C1: H2 1.09, H8 1.09, H21 1.09, C22 1.51
C4: C15 1.33, C18 1.51, H25 1.08
O5: C22 1.22
C7: O9 1.35, C12 1.50, O29 1.20
O9: C7 1.35, C27 1.45
C10: H13 1.09, H16 1.09, C18 1.53, C26 1.52
C12: C7 1.50, H11 1.09, H20 1.09, H24 1.08
C15: C4 1.33, H14 1.09, C27 1.50
C18: H3 1.09, C4 1.51, C10 1.53, H28 1.09
N19: H17 1.01, C22 1.36, C26 1.45
C22: C1 1.51, O5 1.22, N19 1.36
C26: C10 1.52, N19 1.45, H23 1.09, C27 1.52
C27: H6 1.10, O9 1.45, C15 1.50, C26 1.52
O29: C7 1.20

Double bonds: C4=C15, O5=C22, C7=O29

SMILES: CC(=O)N[C@@H]1CCC=C[C@H]1OC(C)=O

Atoms in the order of the SMILES: C1, C22, O5, N19, C26, C10, C18, C4, C15, C27, O9, C7, C12, O29


atom x y z
C1 -0.45 1.20 -1.41
C2 -0.42 -1.15 -0.73
H3 0.61 1.50 1.13
H4 -0.49 3.27 -2.10
O5 0.28 3.22 -0.22
H6 -0.84 -1.36 -1.70
C7 0.66 -0.55 1.77
F8 0.62 -2.83 2.27
H9 -0.37 -3.21 -0.07
C10 -0.19 2.70 -1.20
C11 0.37 -1.85 1.40
C12 0.40 0.47 0.86
O13 -0.93 0.93 -2.50
C14 -0.17 -2.18 0.17
H15 1.07 -0.34 2.74
C16 -0.14 0.18 -0.39

Bonds of each atom but hydrogen, with their lengths:
C1: C10 1.54, O13 1.22, C16 1.48
C2: H6 1.08, C14 1.39, C16 1.40
O5: C10 1.20
C7: C11 1.38, C12 1.39, H15 1.07
F8: C11 1.33
C10: C1 1.54, H4 1.11, O5 1.20
C11: C7 1.38, F8 1.33, C14 1.38
C12: H3 1.09, C7 1.39, C16 1.39
O13: C1 1.22
C14: C2 1.39, H9 1.08, C11 1.38
C16: C1 1.48, C2 1.40, C12 1.39

Double bonds: C1=O13, O5=C10
Aromatic bonds: C2:C14, C2:C16, C7:C11, C7:C12, C11:C14, C12:C16

SMILES: O=CC(=O)c1ccc(F)cc1

Atoms in the order of the SMILES: O5, C10, C1, O13, C16, C12, C7, C11, F8, C14, C2


atom x y z
C1 1.56 3.36 0.60
C2 1.26 2.13 0.05
H3 0.05 2.98 3.61
C4 -0.64 -0.11 -1.12
C5 0.38 2.72 2.62
O6 -2.41 -2.17 -0.34
H7 -0.48 0.76 2.61
O8 2.06 5.74 1.80
C9 -1.67 -2.40 -1.26
C10 0.21 -0.17 0.16
H11 2.12 4.11 0.06
N12 1.41 4.95 2.47
C13 -0.53 -1.52 -1.71
H14 1.61 1.90 -0.95
H15 -1.67 0.19 -0.92
C16 1.11 3.64 1.88
H17 -0.35 -0.75 0.90
C18 1.42 -0.99 -0.30
H19 2.07 -0.36 -0.90
C20 -2.72 -4.46 -1.56
H21 1.47 -2.41 -1.97
C22 0.53 1.17 0.76
H23 -3.71 -4.03 -1.66
O24 1.00 5.17 3.61
H25 -2.55 -4.74 -0.52
H26 0.61 -2.98 -0.56
H27 2.01 -1.37 0.53
H28 -0.53 -1.51 -2.80
H29 -2.60 -5.32 -2.21
H30 -0.20 0.61 -1.81
C31 0.81 -2.10 -1.16
O32 -1.72 -3.52 -1.98
C33 0.10 1.49 2.05

Bonds of each atom but hydrogen, with their lengths:
C1: C2 1.38, H11 1.08, C16 1.39
C2: C1 1.38, H14 1.08, C22 1.40
C4: C10 1.54, C13 1.53, H15 1.09, H30 1.09
C5: H3 1.08, C16 1.39, C33 1.38
O6: C9 1.20
O8: N12 1.22
C9: O6 1.20, C13 1.51, O32 1.33
C10: C4 1.54, H17 1.09, C18 1.53, C22 1.50
N12: O8 1.22, C16 1.47, O24 1.23
C13: C4 1.53, C9 1.51, H28 1.09, C31 1.56
C16: C1 1.39, C5 1.39, N12 1.47
C18: C10 1.53, H19 1.09, H27 1.09, C31 1.53
C20: H23 1.08, H25 1.09, H29 1.08, O32 1.44
C22: C2 1.40, C10 1.50, C33 1.40
O24: N12 1.23
C31: C13 1.56, C18 1.53, H21 1.09, H26 1.08
O32: C9 1.33, C20 1.44
C33: C5 1.38, H7 1.09, C22 1.40

Double bonds: O6=C9, N12=O24
Aromatic bonds: C1:C2, C1:C16, C2:C22, C5:C16, C5:C33, C22:C33

SMILES: COC(=O)[C@@H]1CC[C@@H](c2ccc([N+](=O)[O-])cc2)C1

Atoms in the order of the SMILES: C20, O32, C9, O6, C13, C31, C18, C10, C22, C2, C1, C16, N12, O24, O8, C5, C33, C4